**Computed conformers (isolated molecules, atoms numbered as in the SMILES, hydrogens last, ±0.004 eV)**

CSCSCC(C)C:

conformer  shape                                                                   relative energy (eV)
1          C1-S2-C3-S4 -63°; S2-C3-S4-C5 -58°; C3-S4-C5-C6 -69°; S4-C5-C6-C7 174°  0.000
2          C1-S2-C3-S4 -63°; S2-C3-S4-C5 -65°; C3-S4-C5-C6 -78°; S4-C5-C6-C7 -67°  0.002
3          C1-S2-C3-S4 -65°; S2-C3-S4-C5 -67°; C3-S4-C5-C6 167°; S4-C5-C6-C7 62°   0.029
4          C1-S2-C3-S4 64°; S2-C3-S4-C5 62°; C3-S4-C5-C6 96°; S4-C5-C6-C7 -62°     0.032
5          C1-S2-C3-S4 -65°; S2-C3-S4-C5 -66°; C3-S4-C5-C6 178°; S4-C5-C6-C7 -66°  0.032

CSCSCC1CC1:

conformer  shape                                                                    relative energy (eV)
1          C1-S2-C3-S4 65°; S2-C3-S4-C5 62°; C3-S4-C5-C6 65°; S4-C5-C6-C7 -94°      0.000
2          C1-S2-C3-S4 -62°; S2-C3-S4-C5 -58°; C3-S4-C5-C6 -59°; S4-C5-C6-C7 -75°   0.042
3          C1-S2-C3-S4 -65°; S2-C3-S4-C5 -66°; C3-S4-C5-C6 -180°; S4-C5-C6-C7 -82°  0.048
4          C1-S2-C3-S4 -65°; S2-C3-S4-C5 -66°; C3-S4-C5-C6 171°; S4-C5-C6-C7 152°   0.053
5          C1-S2-C3-S4 62°; S2-C3-S4-C5 60°; C3-S4-C5-C6 -99°; S4-C5-C6-C7 -82°     0.076

CSCSCCN:

conformer  shape                                                                                       relative energy (eV)
1          C1-S2-C3-S4 63°; S2-C3-S4-C5 60°; C3-S4-C5-C6 70°; S4-C5-C6-N7 61°; C5-C6-N7-H17 -60°       0.000
2          C1-S2-C3-S4 -65°; S2-C3-S4-C5 -66°; C3-S4-C5-C6 152°; S4-C5-C6-N7 -66°; C5-C6-N7-H17 -59°   0.044
3          C1-S2-C3-S4 -63°; S2-C3-S4-C5 -59°; C3-S4-C5-C6 -72°; S4-C5-C6-N7 -180°; C5-C6-N7-H17 -68°  0.045
4          C1-S2-C3-S4 -66°; S2-C3-S4-C5 -88°; C3-S4-C5-C6 65°; S4-C5-C6-N7 59°; C5-C6-N7-H17 -66°     0.048
5          C1-S2-C3-S4 64°; S2-C3-S4-C5 63°; C3-S4-C5-C6 76°; S4-C5-C6-N7 180°; C5-C6-N7-H17 -70°      0.057

CSCSCF:

conformer  shape                                                 relative energy (eV)
1          C1-S2-C3-S4 66°; S2-C3-S4-C5 66°; C3-S4-C5-F6 71°     0.000
2          C1-S2-C3-S4 -57°; S2-C3-S4-C5 -49°; C3-S4-C5-F6 91°   0.070
3          C1-S2-C3-S4 71°; S2-C3-S4-C5 -168°; C3-S4-C5-F6 -72°  0.094
4          C1-S2-C3-S4 160°; S2-C3-S4-C5 150°; C3-S4-C5-F6 72°   0.193
5          C1-S2-C3-S4 65°; S2-C3-S4-C5 65°; C3-S4-C5-F6 173°    0.207